Conformers of OCCc1nc2c(c(/C(F)=N\O)n1)SC2, calculated (gas phase, atoms numbered as in the SMILES, hydrogens last, from a machine-learned potential, ±0.1 kcal/mol)

| conformer | shape | relative energy (kcal/mol) |
| --- | --- | --- |
| 1 | H16-O1-C2-C3 62°; O1-C2-C3-C4 -71°; C2-C3-C4-N5 25°; C7-C8-C9-F10 0°; C9-N11-O12-H21 0°; hydrogen bond O1-H···N5 2.12 Å; hydrogen bond O12-H···N13 1.79 Å | 0.00 |
| 2 | H16-O1-C2-C3 64°; O1-C2-C3-C4 -68°; C2-C3-C4-N5 -161°; C7-C8-C9-F10 161°; C9-N11-O12-H21 -180°; hydrogen bond O1-H···N13 2.13 Å | 0.96 |
| 3 | H16-O1-C2-C3 -66°; O1-C2-C3-C4 68°; C2-C3-C4-N5 162°; C7-C8-C9-F10 -8°; C9-N11-O12-H21 -178°; hydrogen bond O1-H···O12 2.24 Å; hydrogen bond O1-H···N13 2.11 Å | 1.36 |
| 4 | H16-O1-C2-C3 179°; O1-C2-C3-C4 179°; C2-C3-C4-N5 -87°; C7-C8-C9-F10 0°; C9-N11-O12-H21 0°; hydrogen bond O12-H···N13 1.79 Å | 2.15 |